## Molecules in contact (calculated, isolated molecules, best geometry found, against the relaxed molecules far apart, machine-learned potential, ±0.1 kcal/mol)

pair	interaction energy (kcal/mol)	closest contact
C[P@@H]Cl with CO	-4.6	H···O 2.54 Å
NC(=O)[C@@H]1CN1 with Cc1ccccc1	-5.8	H···C 2.59 Å
NS(=O)(=O)CS with CF	-6.0	H···F 1.94 Å
C/N=C(/C)CO with c1ccsc1	-6.0	H···C 2.51 Å

13
C[P@@H]Cl and CO, interaction energy -4.6 kcal/mol
C 1.7760 0.0190 -1.0024
P 0.6520 1.4271 -0.6999
Cl 0.9079 1.6484 1.3523
H 1.2982 -0.8810 -0.6223
H 1.8949 -0.0761 -2.0834
H 2.7500 0.1569 -0.5404
H 1.5657 2.4489 -1.0432
C -2.1444 -0.8184 0.6392
O -0.7782 -1.1553 0.8230
H -2.5438 -1.5095 -0.0976
H -2.7154 -0.9267 1.5626
H -2.2607 0.1996 0.2625
H -0.4020 -0.5329 1.4496

16
NS(=O)(=O)CS and CF, interaction energy -6.0 kcal/mol
N -0.4703 -0.7814 -0.7944
S 0.1401 -0.7418 0.7096
O -0.6243 -1.5892 1.5698
O 0.3715 0.6311 1.0408
C 1.7403 -1.4963 0.5305
S 1.6690 -3.2061 -0.0145
H -1.1495 -1.5132 -0.9306
H -0.7582 0.1339 -1.1203
H 2.2247 -1.3942 1.4992
H 2.2881 -0.9258 -0.2150
H 1.0243 -3.6564 1.0675
C -1.2872 2.9650 -0.6140
F -1.3200 1.9397 -1.5644
H -0.9396 3.8660 -1.1102
H -2.2955 3.1026 -0.2357
H -0.6134 2.6661 0.1818